Conformers, calculated (isolated molecules, atoms numbered as in the SMILES, hydrogens last, machine-learned potential, ±0.4 kJ/mol)

c1coc([C@H]2C[N@@]2[C@@H]2CO2)c1:

conformer	shape	relative energy (kJ/mol)
1	O3-C4-C5-C6 -2°; C6-N7-C8-C9 -126°	0.0
2	O3-C4-C5-C6 -159°; C6-N7-C8-C9 -124°	1.8
3	O3-C4-C5-C6 -153°; C6-N7-C8-C9 128°	2.7
4	O3-C4-C5-C6 -154°; C6-N7-C8-C9 -4°	5.3

c1coc(N2C[C@H]2C2CCC2)c1:

conformer	shape	relative energy (kJ/mol)
1	O3-C4-N5-C6 -76°; C6-C7-C8-C9 137°	0.0
2	O3-C4-N5-C6 33°; C6-C7-C8-C9 -98°	4.9
3	O3-C4-N5-C6 35°; C6-C7-C8-C9 44°	5.7
4	O3-C4-N5-C6 33°; C6-C7-C8-C9 -76°	7.2
5	O3-C4-N5-C6 33°; C6-C7-C8-C9 160°	7.5

c1coc(N2C[C@H]2[C@@H]2CO2)c1:

conformer	shape	relative energy (kJ/mol)
1	O3-C4-N5-C6 148°; C6-C7-C8-C9 95°	0.0
2	O3-C4-N5-C6 60°; C6-C7-C8-C9 -129°	7.4
3	O3-C4-N5-C6 35°; C6-C7-C8-C9 10°	8.1
4	O3-C4-N5-C6 -144°; C6-C7-C8-C9 -2°	10.3
5	O3-C4-N5-C6 -140°; C6-C7-C8-C9 18°	16.0

c1csc([C@H]2CN2c2cccs2)c1:

conformer	shape	relative energy (kJ/mol)
1	S3-C4-C5-C6 114°; C6-N7-C8-C9 40°	0.0
2	S3-C4-C5-C6 113°; C6-N7-C8-C9 -115°	0.6

C#CCN1C=CCC1:

conformer	shape	relative energy (kJ/mol)
1	C2-C3-N4-C5 -65°	0.0
2	C2-C3-N4-C5 171°	2.7
3	C2-C3-N4-C5 -59°	3.0

C1=CN(c2ccco2)CC1:

conformer	shape	relative energy (kJ/mol)
1	C2-N3-C4-C5 -1°	0.0
2	C2-N3-C4-C5 180°	1.1